Computed bonds broken and formed (gas phase, 298.15 K, bond dissociation enthalpies in kJ/mol, ±2 kJ/mol):

CC(CF)OC(=O)CC(=O)O + chloromethane (CCl) -> CC(=O)OC(C)CF + O=C(O)CCl; broken C-C in CC(CF)OC(=O)CC(=O)O 365.9, C-Cl in chloromethane (CCl) 349.7; formed C-C in CC(=O)OC(C)CF 396.1, C-Cl in O=C(O)CCl 317.5; ΔH 715.6 - 713.6 = 2.0 kJ/mol

NC(=O)C1CCCC(F)N1 + ammonia (N) -> NC(=O)C1CCCC(N)N1 + hydrogen fluoride (F); broken C-F in NC(=O)C1CCCC(F)N1 479.6, N-H in ammonia (N) 448.6; formed C-N in NC(=O)C1CCCC(N)N1 350.5, F-H in hydrogen fluoride (F) 570.3; ΔH 928.2 - 920.8 = 7.4 kJ/mol

C=Cc1ccccc1F + chlorine (ClCl) -> Fc1ccccc1Cl + vinyl chloride (C=CCl); broken C-C in C=Cc1ccccc1F 492.8, Cl-Cl in chlorine (ClCl) 242.0; formed C-Cl in Fc1ccccc1Cl 404.4, C-Cl in vinyl chloride (C=CCl) 396.0; ΔH 734.8 - 800.4 = -65.6 kJ/mol

CC(C)CCCCCc1ccccc1 + hydrogen sulfide (S) -> CC(C)CCCS + ethylbenzene (CCc1ccccc1); broken C-C in CC(C)CCCCCc1ccccc1 374.5, S-H in hydrogen sulfide (S) 380.5; formed C-S in CC(C)CCCS 312.9, C-H in ethylbenzene (CCc1ccccc1) 425.8; ΔH 755.0 - 738.7 = 16.3 kJ/mol

NCCC(F)CO + hydrogen chloride (Cl) -> NCCl + CC(F)CO; broken C-C in NCCC(F)CO 351.1, Cl-H in hydrogen chloride (Cl) 431.1; formed C-Cl in NCCl 342.8, C-H in CC(F)CO 431.1; ΔH 782.2 - 773.9 = 8.3 kJ/mol